Geometry (calculated, isolated molecules, Å, at the energy minimum)

**O=C[C@@H]1C[N@@]1CO, C4H7NO2**

Rotational constants (GHz): 8.874, 1.282, 1.209

14
C4H7NO2
O 1.334 1.134 2.773
C 1.282 0.432 1.794
C 0.059 0.243 0.978
C -0.257 -1.115 0.444
N 0.302 -0.102 -0.426
C -0.645 0.501 -1.347
O -0.739 -0.263 -2.515
H 2.160 -0.135 1.435
H -0.772 0.896 1.215
H -1.306 -1.355 0.329
H 0.396 -1.944 0.676
H -0.303 1.518 -1.548
H -1.657 0.537 -0.931
H 0.146 -0.347 -2.876

**CN(C)CC=C=CC#N, C7H10N2**

Rotational constants (GHz): 5.185, 0.580, 0.553

19
C7H10N2
C -1.067 -0.412 -1.566
N -1.522 0.121 -0.293
C -2.659 -0.643 0.190
C -0.455 0.098 0.693
C 0.618 1.096 0.356
C 1.878 0.787 0.227
C 3.143 0.456 0.089
C 4.049 0.453 1.197
N 4.805 0.436 2.074
H -0.750 -1.463 -1.483
H -0.227 0.172 -1.936
H -1.875 -0.351 -2.291
H -2.404 -1.697 0.379
H -3.031 -0.206 1.116
H -3.456 -0.613 -0.550
H -0.886 0.372 1.658
H -0.010 -0.904 0.799
H 0.308 2.125 0.219
H 3.543 0.174 -0.876

**O=C(Nc1cc2c(cn1)CCCCCC2)N[C@@H]1C[C@H]2CC[C@H]2S1, C18H25N3OS**

Rotational constants (GHz): 0.725, 0.086, 0.082

48
C18H25N3OS
O -0.128 -3.522 0.885
C 0.047 -2.391 0.471
N -0.385 -1.317 1.263
C -0.257 0.055 1.122
C -0.741 0.879 2.149
C -0.641 2.253 2.035
C -0.038 2.790 0.882
C 0.417 1.885 -0.062
N 0.314 0.552 0.030
C 0.135 4.265 0.638
C -1.095 4.995 0.085
C -2.265 5.206 1.046
C -3.031 3.935 1.446
C -2.714 3.412 2.844
C -1.228 3.134 3.098
N 0.605 -2.051 -0.716
C 1.276 -2.984 -1.581
C 0.449 -4.197 -2.010
C 1.415 -5.262 -2.468
C 2.313 -4.995 -3.703
C 3.532 -5.472 -2.883
C 2.701 -5.286 -1.595
S 2.824 -3.651 -0.829
H -0.797 -1.649 2.118
H -1.192 0.436 3.029
H 0.904 2.248 -0.960
H 0.946 4.385 -0.083
H 0.467 4.764 1.551
H -1.454 4.458 -0.797
H -0.762 5.976 -0.263
H -2.957 5.895 0.560
H -1.910 5.725 1.942
H -2.840 3.150 0.710
H -4.103 4.131 1.405
H -3.277 2.491 3.012
H -3.060 4.134 3.587
H -0.682 4.075 3.143
H -1.116 2.655 4.072
H 0.746 -1.056 -0.856
H 1.564 -2.404 -2.455
H -0.246 -3.903 -2.800
H -0.120 -4.548 -1.153
H 0.950 -6.245 -2.520
H 2.373 -3.933 -3.937
H 2.076 -5.542 -4.612
H 4.454 -4.901 -2.961
H 3.741 -6.528 -3.055
H 2.788 -6.046 -0.823

**C[C@@H](N(c1cncnc1)c1[nH]ccc1C(F)(F)F)P(C)C, C13H16F3N4P**

Rotational constants (GHz): 0.359, 0.260, 0.194

37
C13H16F3N4P
C 1.232 1.402 -1.586
C 0.427 1.231 -0.306
N -0.276 -0.061 -0.321
C -1.435 -0.247 0.446
C -2.406 0.747 0.585
N -3.508 0.575 1.311
C -3.656 -0.612 1.897
N -2.818 -1.642 1.813
C -1.716 -1.455 1.089
C 0.453 -1.197 -0.692
N 1.564 -1.634 -0.020
C 2.053 -2.765 -0.615
C 1.233 -3.082 -1.669
C 0.226 -2.084 -1.722
C -0.869 -1.980 -2.716
F -2.083 -1.952 -2.146
F -0.853 -3.016 -3.562
F -0.780 -0.865 -3.461
P 1.518 1.392 1.211
C 2.148 3.098 0.976
C 0.268 1.722 2.514
H 0.594 1.220 -2.449
H 1.629 2.413 -1.650
H 2.068 0.704 -1.629
H -0.329 2.016 -0.263
H -2.303 1.706 0.095
H -4.547 -0.754 2.493
H -1.036 -2.294 1.008
H 1.992 -1.117 0.733
H 2.939 -3.248 -0.247
H 1.337 -3.921 -2.333
H 1.349 3.789 0.703
H 2.921 3.120 0.211
H 2.593 3.433 1.913
H -0.296 0.820 2.742
H 0.795 2.026 3.418
H -0.427 2.513 2.228

**Cc1nnc(C(F)F)c(N(C(=O)c2nnsc2C=O)[C@@H](C)S)n1, C11H10F2N6O2S2**

Rotational constants (GHz): 0.308, 0.210, 0.162

33
C11H10F2N6O2S2
C 0.343 -2.979 3.295
C 0.687 -2.333 1.997
N 1.860 -2.649 1.445
N 2.150 -2.108 0.272
C 1.331 -1.229 -0.288
C 1.862 -0.781 -1.628
F 0.886 -0.284 -2.425
F 2.786 0.201 -1.468
C 0.123 -0.878 0.349
N -0.842 0.001 -0.172
C -0.563 1.240 -0.692
O -1.352 1.843 -1.396
C 0.713 1.885 -0.285
N 1.325 1.560 0.889
N 2.393 2.246 1.118
S 2.708 3.338 -0.108
C 1.343 2.887 -0.991
C 1.013 3.479 -2.308
O 1.663 4.389 -2.767
C -2.227 -0.505 -0.244
C -3.226 0.439 0.400
S -2.686 -1.037 -1.920
N -0.205 -1.483 1.473
H 0.125 -2.214 4.038
H -0.552 -3.589 3.177
H 1.167 -3.599 3.630
H 2.343 -1.616 -2.132
H 0.156 3.037 -2.826
H -2.213 -1.431 0.325
H -2.902 0.672 1.414
H -4.194 -0.054 0.441
H -3.328 1.360 -0.166
H -2.688 0.191 -2.448